**Conformers of FC(F)(F)O/C=C\C=C/S (calculated, isolated molecules, atoms numbered as in the SMILES, hydrogens last, ±0.1 kcal/mol)**

{"conformer": "1", "shape": "F1-C2-O5-C6 -60°; C2-O5-C6-C7 -180°; C6-C7-C8-C9 180°; C8-C9-S10-H15 178°", "delta_e_kcal_per_mol": 0.00}
{"conformer": "2", "shape": "F1-C2-O5-C6 -60°; C2-O5-C6-C7 177°; C6-C7-C8-C9 178°; C8-C9-S10-H15 -2°", "delta_e_kcal_per_mol": 0.74}
{"conformer": "3", "shape": "F1-C2-O5-C6 59°; C2-O5-C6-C7 163°; C6-C7-C8-C9 -54°; C8-C9-S10-H15 -6°", "delta_e_kcal_per_mol": 3.28}